**Conformers (calculated, gas phase, atoms numbered as in the SMILES, hydrogens last, ±0.004 eV)**

**C[Si](C)(CN)N[C@]1(F)C[C@H](C#N)OCS1**

{"conformer": "1", "shape": "C1-Si2-C4-N5 -171°; Si2-C4-N5-H24 63°; C1-Si2-N6-C7 41°; Si2-N6-C7-F8 -67°; N6 on C7 equatorial; F8 on C7 axial; C11 on C10 equatorial", "relative_energy_ev": 0.000}
{"conformer": "2", "shape": "C1-Si2-C4-N5 -168°; Si2-C4-N5-H24 174°; C1-Si2-N6-C7 -70°; Si2-N6-C7-F8 150°; N6 on C7 equatorial; F8 on C7 axial; C11 on C10 equatorial", "relative_energy_ev": 0.041}
{"conformer": "3", "shape": "C1-Si2-C4-N5 53°; Si2-C4-N5-H24 174°; C1-Si2-N6-C7 35°; Si2-N6-C7-F8 -65°; N6 on C7 equatorial; F8 on C7 axial; C11 on C10 equatorial", "relative_energy_ev": 0.046}
{"conformer": "4", "shape": "C1-Si2-C4-N5 -56°; Si2-C4-N5-H24 57°; C1-Si2-N6-C7 162°; Si2-N6-C7-F8 -67°; N6 on C7 equatorial; F8 on C7 axial; C11 on C10 equatorial", "relative_energy_ev": 0.065}
{"conformer": "5", "shape": "C1-Si2-C4-N5 70°; Si2-C4-N5-H24 -174°; C1-Si2-N6-C7 -65°; Si2-N6-C7-F8 145°; N6 on C7 equatorial; F8 on C7 axial; C11 on C10 equatorial", "relative_energy_ev": 0.112}

**C[Si](C)(CN)N[C@]1(F)C[C@@H](C#N)OCS1**

{"conformer": "1", "shape": "C1-Si2-C4-N5 58°; Si2-C4-N5-H24 -172°; C1-Si2-N6-C7 -161°; Si2-N6-C7-F8 69°; N6 on C7 axial; F8 on C7 equatorial; C11 on C10 equatorial", "relative_energy_ev": 0.000}
{"conformer": "2", "shape": "C1-Si2-C4-N5 161°; Si2-C4-N5-H24 66°; C1-Si2-N6-C7 33°; Si2-N6-C7-F8 -64°; N6 on C7 equatorial; F8 on C7 axial; C11 on C10 axial", "relative_energy_ev": 0.024}
{"conformer": "3", "shape": "C1-Si2-C4-N5 -56°; Si2-C4-N5-H24 -172°; C1-Si2-N6-C7 -38°; Si2-N6-C7-F8 65°; N6 on C7 axial; F8 on C7 equatorial; C11 on C10 equatorial", "relative_energy_ev": 0.064}
{"conformer": "4", "shape": "C1-Si2-C4-N5 70°; Si2-C4-N5-H24 72°; C1-Si2-N6-C7 41°; Si2-N6-C7-F8 -65°; N6 on C7 equatorial; F8 on C7 axial; C11 on C10 axial", "relative_energy_ev": 0.093}
{"conformer": "5", "shape": "C1-Si2-C4-N5 64°; Si2-C4-N5-H24 -58°; C1-Si2-N6-C7 159°; Si2-N6-C7-F8 -63°; N6 on C7 equatorial; F8 on C7 axial; C11 on C10 axial", "relative_energy_ev": 0.155}

**CCO[C@]12CC[C@@H]1CCC[C@H](C(F)F)N2**

{"conformer": "1", "shape": "C1-C2-O3-C4 177°; C2-O3-C4-C5 -77°; C10-C11-C12-F13 180°", "relative_energy_ev": 0.000}
{"conformer": "2", "shape": "C1-C2-O3-C4 174°; C2-O3-C4-C5 -80°; C10-C11-C12-F13 -61°", "relative_energy_ev": 0.061}
{"conformer": "3", "shape": "C1-C2-O3-C4 -161°; C2-O3-C4-C5 -71°; C10-C11-C12-F13 -51°", "relative_energy_ev": 0.086}
{"conformer": "4", "shape": "C1-C2-O3-C4 65°; C2-O3-C4-C5 -94°; C10-C11-C12-F13 -60°", "relative_energy_ev": 0.150}
{"conformer": "5", "shape": "C1-C2-O3-C4 65°; C2-O3-C4-C5 -94°; C10-C11-C12-F13 -51°", "relative_energy_ev": 0.169}

**CCO[C@]12CC[C@@H]1CCC[C@@H](C(F)F)N2**

{"conformer": "1", "shape": "C1-C2-O3-C4 175°; C2-O3-C4-C5 -76°; C10-C11-C12-F13 -64°", "relative_energy_ev": 0.000}
{"conformer": "2", "shape": "C1-C2-O3-C4 178°; C2-O3-C4-C5 -73°; C10-C11-C12-F13 61°", "relative_energy_ev": 0.045}
{"conformer": "3", "shape": "C1-C2-O3-C4 174°; C2-O3-C4-C5 -76°; C10-C11-C12-F13 61°", "relative_energy_ev": 0.062}